**Computed deprotonation enthalpies (gas phase, 298.15 K, from a machine-learned potential, ±0.5 kcal/mol)**

O=[N+]([O-])C1CCC(Cl)CC1:

ion formed: atom | deprotonation enthalpy (kcal/mol)
- O=[N+]([O-])[C-]1CCC(Cl)CC1: C | 351.1

CN(C)c1ccnc(C(=O)O)c1:

- CN(C)c1ccnc(C(=O)[O-])c1: O | 348.9